Computed proton affinities (gas phase, 298.15 K, from a machine-learned potential, ±2 kJ/mol)

NC(=O)c1coc(C(F)(F)F)n1

{"ion_formed": "NC(=[OH+])c1coc(C(F)(F)F)n1", "atom": "O", "proton_affinity_kj_per_mol": 845}
{"ion_formed": "NC(=O)c1coc(C(F)(F)F)[nH+]1", "atom": "N", "proton_affinity_kj_per_mol": 827}

CCC(C)(C)c1ccncc1

{"ion_formed": "CCC(C)(C)c1cc[nH+]cc1", "atom": "N", "proton_affinity_kj_per_mol": 959}